Computed reaction thermochemistry (isolated molecules, 298.15 K, ±0.8 kcal/mol)

| reaction | type | ΔH (kcal/mol) |
| --- | --- | --- |
| CC(=O)NC1CC(c2ccccc2)CO1 + chlorine, ClCl -> CC(=O)NC1CC(c2ccccc2Cl)CO1 + hydrogen chloride, Cl | chlorination of the aromatic ring | -28.7 |
| CC(=O)NC1CC(c2ccccc2)CO1 + nitric acid, O[N+](=O)[O-] -> CC(=O)NC1CC(c2ccccc2[N+](=O)[O-])CO1 + water, O | nitration of the aromatic ring with nitric acid | -27.1 |
| CC(=O)NC1CC(c2ccccc2)CO1 + chlorine, ClCl -> CC(=O)NC1CC(c2cccc(Cl)c2)CO1 + hydrogen chloride, Cl | chlorination of the aromatic ring | -29.1 |
| CC(=O)NC1CC(c2ccccc2)CO1 + nitric acid, O[N+](=O)[O-] -> CC(=O)NC1CC(c2ccc([N+](=O)[O-])cc2)CO1 + water, O | nitration of the aromatic ring with nitric acid | -31.4 |
| CC(=O)NC1COC(Br)C1 + ammonia, N -> CC(=O)NC1COC(N)C1 + hydrogen bromide, Br | exchange of bromine for amino | 1.7 |
| CC(=O)NC1COC(Br)C1 -> CC(=O)NC1C=COC1 + hydrogen bromide, Br | loss of hydrogen bromide | 17.1 |
| CC(=O)NC1COC(Br)C1 + water, O -> acetic acid, CC(=O)O + NC1COC(Br)C1 | hydrolysis of the C(=O)-N bond | 5.8 |
| CC(=O)NC1COC(Br)C1 + chlorine, ClCl -> O=C(CCl)NC1COC(Br)C1 + hydrogen chloride, Cl | chlorination of a saturated carbon | -26.5 |
| CC(=O)NC1COC(C(C)=O)C1 + methanol, CO -> COC(C)(O)C1CC(NC(C)=O)CO1 | addition of methanol to the carbonyl group | -9.1 |
| CC(=O)NC1COC(C(C)=O)C1 + chlorine, ClCl -> CC(=O)NC1COC(C(=O)CCl)C1 + hydrogen chloride, Cl | chlorination of a saturated carbon | -22.4 |
| CC(=O)NC1COC(C(C)=O)C1 + water, O -> CC(=O)NC1COC(C(C)(O)O)C1 | hydration of the carbonyl group | -7.2 |
| CC(=O)NC1COC(C(C)=O)C1 + hydrogen cyanide, C#N -> CC(=O)NC1COC(C(C)(O)C#N)C1 | addition of hydrogen cyanide to the carbonyl group | -13.0 |